**Calculated acidities of CC(C)(C)C=CC(O)c1ccco1 (isolated molecules, 298.15 K, ±2 kJ/mol)**

ion formed,atom,deprotonation enthalpy (kJ/mol)
CC(C)(C)C=CC([O-])c1ccco1,O,1525